**Conformers, calculated (gas phase, atoms numbered as in the SMILES, hydrogens last, ±0.004 eV)**

C=CO[C@@H](/C=C/OC(F)(F)F)C(=O)O

| conformer | shape | ΔE (eV) |
| --- | --- | --- |
| 1 | C1-C2-O3-C4 -1°; C2-O3-C4-C5 171°; O3-C4-C5-C6 -126°; C5-C6-O7-C8 -179°; C6-O7-C8-F9 180° | 0.000 |
| 2 | C1-C2-O3-C4 -11°; C2-O3-C4-C5 86°; O3-C4-C5-C6 -1°; C5-C6-O7-C8 -179°; C6-O7-C8-F9 -60° | 0.020 |
| 3 | C1-C2-O3-C4 7°; C2-O3-C4-C5 163°; O3-C4-C5-C6 -3°; C5-C6-O7-C8 -177°; C6-O7-C8-F9 -179° | 0.024 |
| 4 | C1-C2-O3-C4 1°; C2-O3-C4-C5 167°; O3-C4-C5-C6 98°; C5-C6-O7-C8 -172°; C6-O7-C8-F9 -60° | 0.038 |
| 5 | C1-C2-O3-C4 0°; C2-O3-C4-C5 168°; O3-C4-C5-C6 5°; C5-C6-O7-C8 1°; C6-O7-C8-F9 179° | 0.043 |

C=CO[C@@H](/C=C\OC(F)(F)F)C(=O)O

| conformer | shape | ΔE (eV) |
| --- | --- | --- |
| 1 | C1-C2-O3-C4 -1°; C2-O3-C4-C5 171°; O3-C4-C5-C6 -134°; C5-C6-O7-C8 179°; C6-O7-C8-F9 -179° | 0.000 |
| 2 | C1-C2-O3-C4 -1°; C2-O3-C4-C5 79°; O3-C4-C5-C6 -129°; C5-C6-O7-C8 -176°; C6-O7-C8-F9 60° | 0.013 |
| 3 | C1-C2-O3-C4 -164°; C2-O3-C4-C5 75°; O3-C4-C5-C6 -105°; C5-C6-O7-C8 -171°; C6-O7-C8-F9 60° | 0.068 |
| 4 | C1-C2-O3-C4 -5°; C2-O3-C4-C5 78°; O3-C4-C5-C6 9°; C5-C6-O7-C8 -165°; C6-O7-C8-F9 60° | 0.090 |
| 5 | C1-C2-O3-C4 179°; C2-O3-C4-C5 172°; O3-C4-C5-C6 -139°; C5-C6-O7-C8 178°; C6-O7-C8-F9 -179° | 0.091 |